**Computed reaction thermochemistry (isolated molecules, 298.15 K, ±0.7 kcal/mol)**

reaction: type | reaction enthalpy (kcal/mol)
Nc1c[nH]c(O)c1 + O[N+](=O)[O-] = Nc1c[nH]c(O)c1[N+](=O)[O-] + O: nitration of the aromatic ring with nitric acid | -40.9
Nc1c[nH]c(O)c1 + O[N+](=O)[O-] = Nc1cc(O)[nH]c1[N+](=O)[O-] + O: nitration of the aromatic ring with nitric acid | -39.7
Nc1c[nH]c(O)c1 + ClCl = Nc1c[nH]c(O)c1Cl + Cl: chlorination of the aromatic ring | -28.9
Nc1c[nH]c(O)c1 + ClCl = Nc1cc(O)[nH]c1Cl + Cl: chlorination of the aromatic ring | -27.7
O=C(O)C1CCN(C2CC2)C(=O)C1 + [H][H] = CCCN1CCC(C(=O)O)CC1=O: opening of the three-membered ring with hydrogen | -38.0
O=C(O)C1CCN(C2CC2)C(=O)C1 + [H][H] = CC(C)N1CCC(C(=O)O)CC1=O: opening of the three-membered ring with hydrogen | -39.0
O=C(O)C1CCN(C2CC2)C(=O)C1 + CN = CNC(=O)C1CCN(C2CC2)C(=O)C1 + O: condensation of the acid with methylamine | -7.0
O=C(O)C1CCN(C2CC2)C(=O)C1 + ClCl = O=C(O)C1CC(=O)N(C2CC2)C(Cl)C1 + Cl: chlorination of a saturated carbon | -31.2
O=C(O)C1CCN(C2CC2)C(=O)C1 + CO = COC(=O)C1CCN(C2CC2)C(=O)C1 + O: esterification with methanol | -5.2
O=C(O)C1CCN(C2CC2)C(=O)C1 + C = CC1CCN(C2CC2)C(=O)C1 + O=CO: exchange of groups with methane | 7.8
O=C(O)C1CCN(C2CC2)C(=O)C1 = O=C1CCCCN1C1CC1 + O=C=O: loss of carbon dioxide | -6.2
O=C(O)C1CCN(C2CC2)C(=O)C1 + ClCl = O=C(O)C1CCN(C2CC2)C(=O)C1Cl + Cl: chlorination of a saturated carbon | -27.1